# Conformers (computed, isolated molecules, atoms numbered as in the SMILES, hydrogens last, from a machine-learned potential, ±0.4 kJ/mol)

## C=C/C=C\c1cccc(-c2ccc(F)cc2)c1

| conformer | shape | relative energy (kJ/mol) |
| --- | --- | --- |
| 1 | C1-C2-C3-C4 175°; C3-C4-C5-C6 141°; C8-C9-C10-C11 37° | 0.0 |
| 2 | C1-C2-C3-C4 -175°; C3-C4-C5-C6 -141°; C8-C9-C10-C11 38° | 0.3 |
| 3 | C1-C2-C3-C4 174°; C3-C4-C5-C6 -41°; C8-C9-C10-C11 142° | 0.7 |
| 4 | C1-C2-C3-C4 175°; C3-C4-C5-C6 -41°; C8-C9-C10-C11 -142° | 0.9 |

## Oc1ccnc(Cc2ccccc2)c1

| conformer | shape | relative energy (kJ/mol) |
| --- | --- | --- |
| 1 | H15-O1-C2-C3 -180°; N5-C6-C7-C8 91°; C6-C7-C8-C9 -60° | 0.0 |
| 2 | H15-O1-C2-C3 -180°; N5-C6-C7-C8 87°; C6-C7-C8-C9 -67° | 0.1 |
| 3 | H15-O1-C2-C3 -179°; N5-C6-C7-C8 109°; C6-C7-C8-C9 -62° | 0.1 |
| 4 | H15-O1-C2-C3 0°; N5-C6-C7-C8 86°; C6-C7-C8-C9 -66° | 0.4 |
| 5 | H15-O1-C2-C3 0°; N5-C6-C7-C8 -90°; C6-C7-C8-C9 -116° | 0.4 |

## CS[C@H]1O[C@H]1c1ccc(C)cc1

| conformer | shape | relative energy (kJ/mol) |
| --- | --- | --- |
| 1 | C1-S2-C3-O4 87°; O4-C5-C6-C7 -170° | 0.0 |
| 2 | C1-S2-C3-O4 87°; O4-C5-C6-C7 9° | 0.0 |
| 3 | C1-S2-C3-O4 87°; O4-C5-C6-C7 9° | 0.1 |
| 4 | C1-S2-C3-O4 -146°; O4-C5-C6-C7 -169° | 5.1 |
| 5 | C1-S2-C3-O4 -32°; O4-C5-C6-C7 -35° | 6.9 |

## CS[C@H]1O[C@@H]1c1ccc(C)cc1

| conformer | shape | relative energy (kJ/mol) |
| --- | --- | --- |
| 1 | C1-S2-C3-O4 81°; O4-C5-C6-C7 162° | 0.0 |
| 2 | C1-S2-C3-O4 -168°; O4-C5-C6-C7 -19° | 7.3 |

## CN[C@H](Cl)c1c(Cl)cccc1B(O)OC=O

| conformer | shape | relative energy (kJ/mol) |
| --- | --- | --- |
| 1 | C1-N2-C3-Cl4 -63°; N2-C3-C5-C6 -103°; C10-C11-B12-O13 120°; C11-B12-O13-H25 -179°; C11-B12-O14-C15 180°; hydrogen bond N2-H···O13 2.15 Å; hydrogen bond O13-H···O16 1.88 Å | 0.0 |
| 2 | C1-N2-C3-Cl4 -163°; N2-C3-C5-C6 -104°; C10-C11-B12-O13 -52°; C11-B12-O13-H25 -11°; C11-B12-O14-C15 172° | 39.5 |

## COC[C@](N)(C#N)CC(C)(C)C

| conformer | shape | relative energy (kJ/mol) |
| --- | --- | --- |
| 1 | C1-O2-C3-C4 179°; O2-C3-C4-N5 59°; C3-C4-N5-H18 -52°; C3-C4-C8-C9 -170°; C4-C8-C9-C10 79° | 0.0 |
| 2 | C1-O2-C3-C4 178°; O2-C3-C4-N5 55°; C3-C4-N5-H18 -57°; C3-C4-C8-C9 53°; C4-C8-C9-C10 47° | 1.3 |
| 3 | C1-O2-C3-C4 178°; O2-C3-C4-N5 -58°; C3-C4-N5-H18 57°; C3-C4-C8-C9 -173°; C4-C8-C9-C10 77° | 3.4 |
| 4 | C1-O2-C3-C4 174°; O2-C3-C4-N5 54°; C3-C4-N5-H18 69°; C3-C4-C8-C9 -174°; C4-C8-C9-C10 -49° | 5.2 |
| 5 | C1-O2-C3-C4 179°; O2-C3-C4-N5 -62°; C3-C4-N5-H18 53°; C3-C4-C8-C9 52°; C4-C8-C9-C10 166° | 6.0 |